Calculated electron affinities of radicals (isolated molecules, 298.15 K, ±0.02 eV):

radical: anion; electron affinity (eV)
- O=C1[CH]CC(C(F)(F)F)CC1CO: O=C1[CH-]CC(C(F)(F)F)CC1CO; 2.474
- O=C1CCC(C(F)(F)F)C[C]1CO: O=C1CCC(C(F)(F)F)C[C-]1CO; 2.335
- [O]CC1CC(C(F)(F)F)CCC1=O: O=C1CCC(C(F)(F)F)CC1C[O-]; 2.734
- O=C1[CH]CC(C(F)(F)F)CC1Cc1ccccc1: O=C1[CH-]CC(C(F)(F)F)CC1Cc1ccccc1; 2.166
- O=C1CCC(C(F)(F)F)C[C]1Cc1ccccc1: O=C1CCC(C(F)(F)F)C[C-]1Cc1ccccc1; 2.100
- O=C1[CH]CC(C(F)(F)F)CC1Cl: O=C1[CH-]CC(C(F)(F)F)CC1Cl; 2.329
- O=C1CCC(C(F)(F)F)C[C]1Cl: O=C1CCC(C(F)(F)F)C[C-]1Cl; 2.230
- O=C1[CH]CC(C(F)(F)F)CC1F: O=C1[CH-]CC(C(F)(F)F)CC1F; 2.271
- O=C1CCC(C(F)(F)F)C[C]1F: O=C1CCC(C(F)(F)F)C[C-]1F; 1.974
- O=C1[CH]CC(C(F)(F)F)CC1O: O=C1[CH-]CC(C(F)(F)F)CC1O; 2.469
- O=C1CCC(C(F)(F)F)C[C]1O: O=C1CCC(C(F)(F)F)C[C-]1O; 1.637
- [O]C1CC(C(F)(F)F)CCC1=O: O=C1CCC(C(F)(F)F)CC1[O-]; 2.770
- O=C1[CH]CC(C2CC2)CC1Br: O=C1[CH-]CC(C2CC2)CC1Br; 2.153
- O=C1CCC(C2CC2)C[C]1Br: O=C1CCC(C2CC2)C[C-]1Br; 1.999
- O=C1[CH]CC(C2CC2)CC1C(F)(F)F: O=C1[CH-]CC(C2CC2)CC1C(F)(F)F; 2.038
- O=C1CCC(C2CC2)C[C]1C(F)(F)F: O=C1CCC(C2CC2)C[C-]1C(F)(F)F; 2.453
- O=C1[CH]CC(C2CC2)CC1F: O=C1[CH-]CC(C2CC2)CC1F; 1.946
- O=C1CCC(C2CC2)C[C]1F: O=C1CCC(C2CC2)C[C-]1F; 1.629
- O=C1CCC(C2CC2)C[C]1S: O=C1CCC(C2CC2)C[C-]1S; 1.656
- O=C1CCC(C2CC2)CC1[S]: O=C1CCC(C2CC2)CC1[S-]; 2.602
- O=C1[CH]CC(C2CC2)CC1[N+](=O)[O-]: O=C1[CH-]CC(C2CC2)CC1[N+](=O)[O-]; 2.276
- O=C1[CH]CC(C2CC2)CC1c1ccccc1: O=C1[CH-]CC(C2CC2)CC1c1ccccc1; 1.852
- O=C1CCC(C2CC2)C[C]1c1ccccc1: O=C1CCC(C2CC2)C[C-]1c1ccccc1; 2.030
- O=C1[CH]CC(CO)CC1: O=C1[CH-]CC(CO)CC1; 1.757
- [O]CC1CCC(=O)CC1: O=C1CCC(C[O-])CC1; 2.176